Relaxed molecules, calculated positions (Å). Atoms in the order of the SMILES, hydrogens last

atom x y z
C1 2.97 3.91 -0.11
O2 1.92 3.36 0.70
C3 1.48 2.17 0.31
O4 1.93 1.55 -0.63
C5 0.32 1.70 1.15
S6 -1.24 2.10 0.33
C7 -1.18 0.94 -1.06
C8 -1.15 -0.50 -0.63
C9 -2.28 -1.10 -0.08
C10 -2.26 -2.43 0.33
C11 -1.07 -3.13 0.19
N12 -1.03 -4.54 0.62
O13 -2.06 -5.02 1.08
O14 0.02 -5.14 0.49
C15 0.08 -2.57 -0.34
C16 0.03 -1.24 -0.75
H17 3.19 4.88 0.31
H18 3.85 3.26 -0.07
H19 2.64 3.99 -1.14
H20 0.30 2.21 2.11
H21 0.39 0.62 1.30
H22 -2.10 1.15 -1.62
H23 -0.33 1.17 -1.69
H24 -3.19 -0.53 0.02
H25 -3.12 -2.91 0.74
H26 0.98 -3.15 -0.42
H27 0.91 -0.76 -1.15

Bonds of each atom but hydrogen, with their lengths:
C1: O2 1.44, H17 1.08, H18 1.09, H19 1.08
O2: C1 1.44, C3 1.33
C3: O2 1.33, O4 1.21, C5 1.51
O4: C3 1.21
C5: C3 1.51, S6 1.81, H20 1.09, H21 1.09
S6: C5 1.81, C7 1.81
C7: S6 1.81, C8 1.50, H22 1.10, H23 1.08
C8: C7 1.50, C9 1.39, C16 1.40
C9: C8 1.39, C10 1.39, H24 1.08
C10: C9 1.39, C11 1.39, H25 1.07
C11: C10 1.39, N12 1.47, C15 1.38
N12: C11 1.47, O13 1.23, O14 1.22
O13: N12 1.23
O14: N12 1.22
C15: C11 1.38, C16 1.39, H26 1.07
C16: C8 1.40, C15 1.39, H27 1.08

Double bonds: C3=O4, N12=O13
Aromatic bonds: C8:C9, C8:C16, C9:C10, C10:C11, C11:C15, C15:C16

SMILES: COC(=O)CSCc1ccc([N+](=O)[O-])cc1

---

atom x y z
C1 0.05 -1.54 3.12
C2 0.32 -1.23 1.73
C3 0.56 -0.96 0.57
C4 0.83 -0.63 -0.82
N5 0.39 0.76 -1.09
N6 -0.44 0.80 -2.01
C7 -0.87 2.17 -2.30
H8 0.97 -1.73 3.67
H9 -0.58 -2.43 3.21
H10 -0.47 -0.72 3.61
H11 0.33 -1.31 -1.50
H12 1.90 -0.65 -1.00
H13 -0.64 2.38 -3.34
H14 -0.39 2.89 -1.64
H15 -1.96 2.20 -2.18

Bonds of each atom but hydrogen, with their lengths:
C1: C2 1.45, H8 1.09, H9 1.09, H10 1.09
C2: C1 1.45, C3 1.21
C3: C2 1.21, C4 1.45
C4: C3 1.45, N5 1.48, H11 1.08, H12 1.09
N5: C4 1.48, N6 1.24
N6: N5 1.24, C7 1.46
C7: N6 1.46, H13 1.09, H14 1.09, H15 1.10

Double bond: N5=N6
Triple bond: C2#C3

SMILES: CC#CC/N=N/C

---

atom x y z
N1 1.15 0.74 0.92
C2 -0.31 0.78 1.01
C3 -0.91 0.29 -0.29
N4 -0.55 -1.11 -0.48
C5 0.19 -1.36 -1.47
Cl6 0.74 -2.97 -1.79
H7 1.57 1.21 1.71
H8 1.46 -0.22 0.95
H9 -0.61 1.82 1.15
H10 -0.72 0.20 1.84
H11 -2.00 0.34 -0.23
H12 -0.57 0.92 -1.12
H13 0.56 -0.64 -2.19

Bonds of each atom but hydrogen, with their lengths:
N1: C2 1.46, H7 1.01, H8 1.01
C2: N1 1.46, C3 1.51, H9 1.09, H10 1.09
C3: C2 1.51, N4 1.46, H11 1.09, H12 1.10
N4: C3 1.46, C5 1.26
C5: N4 1.26, Cl6 1.73, H13 1.08
Cl6: C5 1.73

Double bond: N4=C5

SMILES: NCC/N=C/Cl